Proton affinities, computed (isolated molecules, 298.15 K, from a machine-learned potential, ±0.5 kcal/mol)

CCC(=O)ON=CF:

{"ion_formed": "CCC(=[OH+])ON=CF", "atom": "O", "proton_affinity_kcal_per_mol": 198.8}
{"ion_formed": "CCC(=O)O[NH+]=CF", "atom": "N", "proton_affinity_kcal_per_mol": 196.9}

CCC(=O)ON=Cc1ccc(F)cc1:

{"ion_formed": "CCC(=O)O[NH+]=Cc1ccc(F)cc1", "atom": "N", "proton_affinity_kcal_per_mol": 214.9}
{"ion_formed": "CCC(=[OH+])ON=Cc1ccc(F)cc1", "atom": "O", "proton_affinity_kcal_per_mol": 209.1}
{"ion_formed": "CCC(=O)[OH+]N=Cc1ccc(F)cc1", "atom": "O", "proton_affinity_kcal_per_mol": 183.6}

CCC=NOC(=O)CC(=O)O:

{"ion_formed": "CCC=NOC(=[OH+])CC(=O)O", "atom": "O", "proton_affinity_kcal_per_mol": 209.7}
{"ion_formed": "CCC=[NH+]OC(=O)CC(=O)O", "atom": "N", "proton_affinity_kcal_per_mol": 209.5}

CCC=NOC(C)=O:

{"ion_formed": "CCC=[NH+]OC(C)=O", "atom": "N", "proton_affinity_kcal_per_mol": 211.5}
{"ion_formed": "CCC=NOC(C)=[OH+]", "atom": "O", "proton_affinity_kcal_per_mol": 208.4}
{"ion_formed": "CCC=N[OH+]C(C)=O", "atom": "O", "proton_affinity_kcal_per_mol": 181.9}

CCCC(=O)ON=Cc1ccc(C)cc1:

{"ion_formed": "CCCC(=O)O[NH+]=Cc1ccc(C)cc1", "atom": "N", "proton_affinity_kcal_per_mol": 219.4}
{"ion_formed": "CCCC(=[OH+])ON=Cc1ccc(C)cc1", "atom": "O", "proton_affinity_kcal_per_mol": 213.8}
{"ion_formed": "CCCC(=O)[OH+]N=Cc1ccc(C)cc1", "atom": "O", "proton_affinity_kcal_per_mol": 188.0}

CN(C)C=NOC(=O)CC1CO1:

{"ion_formed": "CN(C)C=[NH+]OC(=O)CC1CO1", "atom": "N", "proton_affinity_kcal_per_mol": 226.8}
{"ion_formed": "CN(C)C=NOC(=[OH+])CC1CO1", "atom": "O", "proton_affinity_kcal_per_mol": 219.0}
{"ion_formed": "CN(C)C=N[OH+]C(=O)CC1CO1", "atom": "O", "proton_affinity_kcal_per_mol": 201.7}

CN(C)CC(=O)ON=CB(O)O:

{"ion_formed": "C[NH+](C)CC(=O)ON=CB(O)O", "atom": "N", "proton_affinity_kcal_per_mol": 227.7}
{"ion_formed": "CN(C)CC(=O)O[NH+]=CB(O)O", "atom": "N", "proton_affinity_kcal_per_mol": 209.3}
{"ion_formed": "CN(C)CC(=[OH+])ON=CB(O)O", "atom": "O", "proton_affinity_kcal_per_mol": 203.8}

COC(=O)C=NOC(=O)CC#N:

{"ion_formed": "COC(=[OH+])C=NOC(=O)CC#N", "atom": "O", "proton_affinity_kcal_per_mol": 198.0}
{"ion_formed": "COC(=O)C=[NH+]OC(=O)CC#N", "atom": "N", "proton_affinity_kcal_per_mol": 196.3}
{"ion_formed": "COC(=O)C=NOC(=O)CC#[NH+]", "atom": "N", "proton_affinity_kcal_per_mol": 189.0}
{"ion_formed": "COC(=O)C=NOC(=[OH+])CC#N", "atom": "O", "proton_affinity_kcal_per_mol": 188.8}
{"ion_formed": "C[OH+]C(=O)C=NOC(=O)CC#N", "atom": "O", "proton_affinity_kcal_per_mol": 183.6}
{"ion_formed": "COC(=O)C=N[OH+]C(=O)CC#N", "atom": "O", "proton_affinity_kcal_per_mol": 164.0}

COC(=O)C=NOC(=O)Cc1ccc(OC)cc1:

{"ion_formed": "COC(=O)C=[NH+]OC(=O)Cc1ccc(OC)cc1", "atom": "N", "proton_affinity_kcal_per_mol": 207.6}
{"ion_formed": "COC(=O)C=NOC(=[OH+])Cc1ccc(OC)cc1", "atom": "O", "proton_affinity_kcal_per_mol": 205.8}
{"ion_formed": "COC(=[OH+])C=NOC(=O)Cc1ccc(OC)cc1", "atom": "O", "proton_affinity_kcal_per_mol": 202.3}
{"ion_formed": "COC(=O)C=NOC(=O)Cc1ccc([OH+]C)cc1", "atom": "O", "proton_affinity_kcal_per_mol": 194.1}
{"ion_formed": "COc1ccc(CC(=O)ON=CC(=O)[OH+]C)cc1", "atom": "O", "proton_affinity_kcal_per_mol": 184.6}

COC(=O)C=NOC(C)=O:

{"ion_formed": "COC(=O)C=[NH+]OC(C)=O", "atom": "N", "proton_affinity_kcal_per_mol": 205.2}
{"ion_formed": "COC(=[OH+])C=NOC(C)=O", "atom": "O", "proton_affinity_kcal_per_mol": 201.0}
{"ion_formed": "COC(=O)C=NOC(C)=[OH+]", "atom": "O", "proton_affinity_kcal_per_mol": 200.7}
{"ion_formed": "C[OH+]C(=O)C=NOC(C)=O", "atom": "O", "proton_affinity_kcal_per_mol": 183.2}

COC=NOC(=O)CB(O)O:

{"ion_formed": "COC=[NH+]OC(=O)CB(O)O", "atom": "N", "proton_affinity_kcal_per_mol": 209.7}
{"ion_formed": "COC=NOC(=[OH+])CB(O)O", "atom": "O", "proton_affinity_kcal_per_mol": 209.2}
{"ion_formed": "C[OH+]C=NOC(=O)CB(O)O", "atom": "O", "proton_affinity_kcal_per_mol": 185.6}

COC=NOC(=O)CCC(=O)O:

{"ion_formed": "COC=[NH+]OC(=O)CCC(=O)O", "atom": "N", "proton_affinity_kcal_per_mol": 214.4}
{"ion_formed": "COC=NOC(=[OH+])CCC(=O)O", "atom": "O", "proton_affinity_kcal_per_mol": 213.6}